Computed bond dissociation enthalpy by substituent (isolated molecules, 298.15 K, ±0.5 kcal/mol)

substituent	molecule	product	bond dissociation enthalpy (kcal/mol)
vinyl	C=CCOC(=O)C(O)SC	C=C[CH]OC(=O)C(O)SC + [H]	84.3
formyl	CSC(O)C(=O)OCC=O	CSC(O)C(=O)O[CH]C=O + [H]	90.8
amino	CSC(O)C(=O)OCN	CSC(O)C(=O)O[CH]N + [H]	97.9
methyl	CCOC(=O)C(O)SC	C[CH]OC(=O)C(O)SC + [H]	98.4
isopropyl	CSC(O)C(=O)OCC(C)C	CSC(O)C(=O)O[CH]C(C)C + [H]	99.6